# Bond strengths, calculated (isolated molecules, 298.15 K, some bonds left out, ±1.9 kJ/mol)

## C=CCC(O)S

| bond | radicals formed | bond dissociation enthalpy (kJ/mol) |
| --- | --- | --- |
| C-C | [CH2]C=C + O[CH]S | 294.3 |
| C-S | C=CC[CH]O + [SH] | 301.5 |
| C-H | C=C[CH]C(O)S + [H] | 364.6 |
| S-H | C=CCC(O)[S] + [H] | 369.9 |
| C-O | C=CC[CH]S + [OH] | 380.4 |
| C-H | C=CC[C](O)S + [H] | 386.0 |
| C-C | [CH]=C + [CH2]C(O)S | 421.0 |
| O-H | C=CCC([O])S + [H] | 435.8 |
| C-H | C=[C]CC(O)S + [H] | 453.1 |
| C-H | [CH]=CCC(O)S + [H] | 465.4 |

## CSCC(N)CC1CC1

| bond | radicals formed | bond dissociation enthalpy (kJ/mol) |
| --- | --- | --- |
| C-S | [CH3] + NC(C[S])CC1CC1 | 306.0 |
| C-S | C[S] + [CH2]C(N)CC1CC1 | 312.4 |
| C-C | [CH2]SC + N[CH]CC1CC1 | 318.2 |
| C-C | CSC[CH]N + [CH2]C1CC1 | 328.6 |
| C-N | CSC[CH]CC1CC1 + [NH2] | 359.6 |
| C-H | CSC[C](N)CC1CC1 + [H] | 377.7 |
| C-H | [CH2]SCC(N)CC1CC1 + [H] | 391.1 |
| C-H | CS[CH]C(N)CC1CC1 + [H] | 393.3 |
| C-H | CSCC(N)[CH]C1CC1 + [H] | 407.1 |
| C-C | [CH2]C(N)CSC + [CH]1CC1 | 413.5 |
| N-H | CSCC([NH])CC1CC1 + [H] | 425.2 |
| C-H | CSCC(N)C[C]1CC1 + [H] | 442.9 |
| C-H | CSCC(N)CC1[CH]C1 + [H] | 455.3 |

## C1CC2COCC2C1

| bond | radicals formed | bond dissociation enthalpy (kJ/mol) |
| --- | --- | --- |
| C-H | [CH]1OCC2CCCC12 + [H] | 393.9 |
| C-H | [CH]1CCC2COCC12 + [H] | 411.0 |
| C-H | [CH]1CC2COCC2C1 + [H] | 414.0 |
| C-H | C1C[C]2COCC2C1 + [H] | 418.4 |

## CCC(C)(C)C(C)C

| bond | radicals formed | bond dissociation enthalpy (kJ/mol) |
| --- | --- | --- |
| C-C | CC[C](C)C + C[CH]C | 342.5 |
| C-C | [CH2]C + C[C](C)C(C)C | 350.3 |
| C-C | CC[C](C)C(C)C + [CH3] | 357.5 |
| C-C | C[CH]C(C)(C)CC + [CH3] | 359.6 |
| C-C | [CH3] + [CH2]C(C)(C)C(C)C | 370.1 |
| C-H | CCC(C)(C)[C](C)C + [H] | 401.7 |
| C-H | C[CH]C(C)(C)C(C)C + [H] | 411.1 |
| C-H | [CH2]CC(C)(C)C(C)C + [H] | 421.2 |
| C-H | [CH2]C(C)C(C)(C)CC + [H] | 422.2 |
| C-H | [CH2]C(C)(CC)C(C)C + [H] | 424.8 |

## O=CN1C=CNC=C1

| bond | radicals formed | bond dissociation enthalpy (kJ/mol) |
| --- | --- | --- |
| C-N | [CH]=O + C1=CNC=C[N]1 | 259.1 |
| N-H | O=CN1C=C[N]C=C1 + [H] | 283.0 |
| C-H | O=[C]N1C=CNC=C1 + [H] | 398.5 |
| C-H | O=CN1[C]=CNC=C1 + [H] | 438.3 |
| C-H | O=CN1C=[C]NC=C1 + [H] | 443.6 |

## O=CC1=NNCC1

| bond | radicals formed | bond dissociation enthalpy (kJ/mol) |
| --- | --- | --- |
| C-H | O=CC1=NNC[CH]1 + [H] | 351.5 |
| N-H | O=CC1=N[N]CC1 + [H] | 364.9 |
| C-H | O=CC1=NN[CH]C1 + [H] | 365.6 |
| C-H | O=[C]C1=NNCC1 + [H] | 387.0 |
| C-C | [CH]=O + [C]1=NNCC1 | 420.5 |

## NC(=O)c1ccnnn1

| bond | radicals formed | bond dissociation enthalpy (kJ/mol) |
| --- | --- | --- |
| C-C | N[C]=O + [c]1ccnnn1 | 414.0 |
| C-N | [NH2] + O=[C]c1ccnnn1 | 449.8 |
| C-H | NC(=O)c1c[c]nnn1 + [H] | 453.8 |
| C-H | NC(=O)c1[c]cnnn1 + [H] | 479.6 |

## CCCSCC(C)=O

| bond | radicals formed | bond dissociation enthalpy (kJ/mol) |
| --- | --- | --- |
| C-S | CCC[S] + [CH2]C(C)=O | 286.5 |
| C-S | [CH2]CC + CC(=O)C[S] | 316.6 |
| C-C | [CH2]SCCC + C[C]=O | 319.8 |
| C-C | [CH2]C + [CH2]SCC(C)=O | 345.5 |
| C-H | CCCS[CH]C(C)=O + [H] | 354.7 |
| C-C | CCCSC[C]=O + [CH3] | 359.4 |
| C-C | [CH3] + [CH2]CSCC(C)=O | 370.6 |
| C-H | CC[CH]SCC(C)=O + [H] | 393.3 |
| C-H | [CH2]C(=O)CSCCC + [H] | 401.5 |
| C-H | C[CH]CSCC(C)=O + [H] | 409.3 |
| C-H | [CH2]CCSCC(C)=O + [H] | 425.5 |